## Calculated acidities (isolated molecules, 298.15 K, ±0.5 kcal/mol)

### CC(=CO)C1CC1

ion formed,atom,deprotonation enthalpy (kcal/mol)
CC(=C[O-])C1CC1,O,356.9

### O=C1OC(S)CC1S

ion formed,atom,deprotonation enthalpy (kcal/mol)
O=C1OC([S-])CC1S,S,331.1
O=C1OC(S)CC1[S-],S,332.2
O=C1OC(S)C[C-]1S,C,350.8

### C=CC=CC(=O)C1CC1

ion formed,atom,deprotonation enthalpy (kcal/mol)
C=CC=CC(=O)[C-]1CC1,C,373.1